Conformers of N#CC[C@@H]1CC[C@H]1[SiH3], calculated (gas phase, atoms numbered as in the SMILES, hydrogens last, machine-learned potential, ±0.1 kcal/mol)

conformer	shape	ΔE (kcal/mol)
1	C2-C3-C4-C5 53°	0.00
2	C2-C3-C4-C5 -68°	0.56
3	C2-C3-C4-C5 167°	0.98